# Conformers (computed, gas phase, atoms numbered as in the SMILES, hydrogens last, machine-learned potential, ±0.1 kcal/mol)

## N#Cc1ccc(CN(CN)[C@@H]2CCNC2)c(F)c1OC(F)(F)F

conformer: shape, ΔE (kcal/mol)
1: C5-C6-C7-N8 25°; C6-C7-N8-C9 81°; C7-N8-C9-N10 -165°; N8-C9-N10-H30 71°; C7-N8-C11-C12 72°, 0.00
2: C5-C6-C7-N8 -13°; C6-C7-N8-C9 -84°; C7-N8-C9-N10 -63°; N8-C9-N10-H30 -81°; C7-N8-C11-C12 45°, 0.77
3: C5-C6-C7-N8 -51°; C6-C7-N8-C9 162°; C7-N8-C9-N10 -79°; N8-C9-N10-H30 71°; C7-N8-C11-C12 -68°, 0.77
4: C5-C6-C7-N8 48°; C6-C7-N8-C9 -148°; C7-N8-C9-N10 69°; N8-C9-N10-H30 75°; C7-N8-C11-C12 -56°, 0.82
5: C5-C6-C7-N8 46°; C6-C7-N8-C9 -146°; C7-N8-C9-N10 -60°; N8-C9-N10-H30 -83°; C7-N8-C11-C12 -65°, 1.83

## N#Cc1ccc(CO)c2c1SCCC2

1: C5-C6-C7-O8 118°; C6-C7-O8-H19 -59°, 0.00
2: C5-C6-C7-O8 9°; C6-C7-O8-H19 69°, 0.56
3: C5-C6-C7-O8 -6°; C6-C7-O8-H19 178°, 0.72
4: C5-C6-C7-O8 117°; C6-C7-O8-H19 180°, 1.04
5: C5-C6-C7-O8 -117°; C6-C7-O8-H19 178°, 2.38

## N#Cc1ccc(Cc2nnn[nH]2)nn1

1: C5-C6-C7-C8 -128°; C6-C7-C8-N9 135°, 0.00
2: C5-C6-C7-C8 54°; C6-C7-C8-N9 -79°, 1.71

## N#Cc1ccc(F)cc1SC/C=N/c1cc2ccccc2cn1

1: C8-C9-S10-C11 -2°; C9-S10-C11-C12 -74°; S10-C11-C12-N13 121°; C12-N13-C14-C15 177°, 0.00
2: C8-C9-S10-C11 112°; C9-S10-C11-C12 -58°; S10-C11-C12-N13 102°; C12-N13-C14-C15 176°, 0.51
3: C8-C9-S10-C11 114°; C9-S10-C11-C12 -57°; S10-C11-C12-N13 103°; C12-N13-C14-C15 174°, 0.53
4: C8-C9-S10-C11 -113°; C9-S10-C11-C12 59°; S10-C11-C12-N13 -100°; C12-N13-C14-C15 -170°, 0.57
5: C8-C9-S10-C11 -86°; C9-S10-C11-C12 -63°; S10-C11-C12-N13 101°; C12-N13-C14-C15 161°, 0.79

## N#Cc1ccc(NC(=O)c2cc3c(s2)N(CN)CCC3)cc1

1: C5-C6-N7-C8 179°; C6-N7-C8-O9 -2°; N7-C8-C10-C11 -6°; C13-N15-C16-N17 68°; N15-C16-N17-H29 60°, 0.00
2: C5-C6-N7-C8 177°; C6-N7-C8-O9 -3°; N7-C8-C10-C11 -8°; C13-N15-C16-N17 73°; N15-C16-N17-H29 162°, 0.79
3: C5-C6-N7-C8 7°; C6-N7-C8-O9 1°; N7-C8-C10-C11 6°; C13-N15-C16-N17 72°; N15-C16-N17-H29 -80°, 0.81
4: C5-C6-N7-C8 177°; C6-N7-C8-O9 1°; N7-C8-C10-C11 177°; C13-N15-C16-N17 72°; N15-C16-N17-H29 161°, 1.40
5: C5-C6-N7-C8 4°; C6-N7-C8-O9 3°; N7-C8-C10-C11 9°; C13-N15-C16-N17 160°; N15-C16-N17-H29 71°, 1.77

## N#Cc1ccc(NCc2cccs2)cc1/C=N\c1cccnc1

1: C5-C6-N7-C8 161°; C6-N7-C8-C9 -75°; N7-C8-C9-C10 9°; C14-C15-C16-N17 34°; C16-N17-C18-C19 66°, 0.00
2: C5-C6-N7-C8 163°; C6-N7-C8-C9 -167°; N7-C8-C9-C10 114°; C14-C15-C16-N17 27°; C16-N17-C18-C19 -119°, 0.22
3: C5-C6-N7-C8 169°; C6-N7-C8-C9 79°; N7-C8-C9-C10 19°; C14-C15-C16-N17 40°; C16-N17-C18-C19 67°, 0.31
4: C5-C6-N7-C8 -174°; C6-N7-C8-C9 65°; N7-C8-C9-C10 22°; C14-C15-C16-N17 34°; C16-N17-C18-C19 68°, 0.33
5: C5-C6-N7-C8 20°; C6-N7-C8-C9 57°; N7-C8-C9-C10 -141°; C14-C15-C16-N17 37°; C16-N17-C18-C19 63°, 0.93